Geometry, computed (isolated molecules, Å, at the energy minimum):

**c1ccc(CO[C@H]2CCC[C@]34CCC[C@@H]3CC[C@@H]4C2)cc1, C20H28O**

49
c1ccc(CO[C@H]2CCC[C@]34CCC[C@@H]3CC[C@@H]4C2)cc1
H 0.513 2.802 -2.110
H 0.664 2.052 0.634
C 0.472 -0.631 -2.399
H 2.457 -1.981 5.308
C 0.377 -0.050 3.446
H -2.545 -0.662 -0.699
C 0.775 1.255 -0.107
H 2.614 0.120 6.606
H -3.361 -2.064 -2.453
C 1.215 -0.035 0.588
H -0.845 0.867 1.947
H 2.418 -1.764 0.288
C -0.997 1.799 -3.351
H -1.759 -2.606 -2.896
O 0.128 -0.776 1.132
H 1.617 1.564 -0.732
C -0.503 -0.136 2.223
C 1.989 0.074 5.725
C -0.488 2.382 -2.008
H 0.218 -1.175 -3.311
H 1.890 0.247 1.406
C -1.734 0.571 -2.863
H -1.628 2.502 -3.894
H 1.140 0.178 -2.711
C -0.501 1.218 -0.953
H 0.557 -2.352 -1.106
C 1.238 -1.594 -1.490
C -0.812 -0.035 -1.791
H 1.343 2.114 5.876
C 1.998 -0.965 -0.326
H -0.167 1.527 -4.004
C 0.476 1.129 4.177
C -2.232 -0.612 -3.675
C 1.275 1.192 5.316
C -1.751 -1.133 -1.285
C 1.098 -1.170 3.862
C 1.901 -1.108 4.993
H -1.385 -0.739 2.437
H -2.601 0.944 -2.299
H -3.190 -0.415 -4.155
H -1.530 -0.887 -4.463
H -1.135 3.195 -1.678
H -1.292 -1.883 -0.649
C -2.334 -1.730 -2.593
H 1.969 -2.129 -2.100
H -0.071 2.005 3.852
H 1.032 -2.082 3.285
H -1.357 1.367 -0.289
H 2.843 -0.389 -0.713

Rotational constants (GHz): 0.738, 0.163, 0.156

**c1ccc(CO[C@H]2CCCN2)cc1, C11H15NO**

28
c1ccc(CO[C@H]2CCCN2)cc1
C 3.030 1.908 -0.645
O 0.856 -0.363 -0.900
H 1.800 3.389 -1.705
C -1.589 -2.563 1.818
H 3.829 1.542 -1.285
C 2.502 0.820 0.317
H 0.385 0.539 0.895
C 1.801 2.330 -1.457
C -0.808 -2.076 0.777
C -2.632 -0.686 0.062
H -3.037 0.054 -0.617
C -2.898 -2.117 1.980
H -0.428 -1.382 -2.041
H 2.963 -0.151 0.152
C -0.484 -0.627 -1.257
H -3.503 -2.496 2.791
H -4.432 -0.821 1.223
H 1.739 1.752 -2.384
H 2.658 1.104 1.355
H 0.212 -2.412 0.652
C 1.010 0.730 0.021
H -1.178 -3.291 2.504
C -1.326 -1.133 -0.111
H -0.212 2.093 -0.936
H 3.411 2.757 -0.082
C -3.420 -1.178 1.100
N 0.711 2.022 -0.532
H -0.961 0.257 -1.696

Rotational constants (GHz): 2.090, 0.406, 0.383